## Bond strengths of NCC(=O)F, computed (gas phase, 298.15 K, ±0.4 kcal/mol)

| bond | radicals formed | bond dissociation enthalpy (kcal/mol) |
| --- | --- | --- |
| C-H | N[CH]C(=O)F + [H] (hydrogen atom) | 79.5 |
| C-N | [NH2] (amino radical) + [CH2]C(=O)F | 82.3 |
| C-C | [CH2]N + O=[C]F | 89.7 |
| N-H | [NH]CC(=O)F + [H] (hydrogen atom) | 101.8 |
| C-F | NC[C]=O + [F] (fluorine atom) | 120.9 |